## Calculated proton affinities (gas phase, 298.15 K, ±0.5 kcal/mol)

### C=CC(=O)OCC(F)F

ion formed	atom	proton affinity (kcal/mol)
C=CC(=[OH+])OCC(F)F	O	193.3

### C=CC(=O)OCC(N)=O

ion formed	atom	proton affinity (kcal/mol)
C=CC(=O)OCC(N)=[OH+]	O	212.4

### C=CC(=O)OCCC(C)=O

ion formed	atom	proton affinity (kcal/mol)
C=CC(=[OH+])OCCC(C)=O	O	213.9

### C=CC(=O)OCCCl

ion formed	atom	proton affinity (kcal/mol)
C=CC(=[OH+])OCCCl	O	199.0
C=CC(=O)[OH+]CCCl	O	181.0

### C=CC(=O)OCCF

ion formed	atom	proton affinity (kcal/mol)
C=CC(=[OH+])OCCF	O	200.1
C=CC(=O)[OH+]CCF	O	177.0

### C=CC(=O)OCCO

ion formed	atom	proton affinity (kcal/mol)
C=CC(=[OH+])OCCO	O	209.1
C=CC(=O)[OH+]CCO	O	184.3